## Geometry (calculated, isolated molecules, Å, at the energy minimum)

29
C13H13F3
C 2.0906 -0.6144 0.6940
H -3.7659 0.8716 -2.9045
C -0.5235 -0.3862 -0.8024
C -0.8833 1.5716 0.5220
H 3.0135 -2.5045 0.3105
H 1.3340 -3.3189 2.1696
C -0.2017 0.3753 0.3215
F 4.1218 -0.3577 -0.4581
H 0.3686 -3.0545 0.7313
H -2.7468 2.2479 -3.3041
H 0.7153 -1.2704 3.1493
C 2.1992 -1.9416 0.7422
C -1.8603 1.9970 -0.3727
H -2.3733 2.9338 -0.1967
H -1.7368 -0.5723 -2.5546
C -3.2162 1.7099 -2.4796
C -2.1857 1.2376 -1.4934
H 0.0037 -1.3120 -0.9947
H -3.9303 2.3830 -2.0090
H 1.0306 0.7247 2.0111
C 0.3539 -1.3516 2.1246
F 2.5508 1.0511 -0.8951
F 3.5883 1.1528 0.9854
C 0.8194 -0.1019 1.3313
C 3.0874 0.3007 0.0747
C 1.0277 -2.5608 1.4498
H -0.7305 -1.4285 2.1532
H -0.6475 2.1813 1.3851
C -1.5028 0.0369 -1.6907
SMILES: Cc1ccc([C@H]2CCC=C2C(F)(F)F)cc1